## Computed geometry and vibrations (isolated molecules, Å, at the energy minimum)

### C#C/C=C/[C@H](C=O)NC(C)=O, C8H9NO2

20
C#C/C=C/[C@H](C=O)NC(C)=O
C -0.934 0.224 -3.346
H -1.636 -0.359 -3.934
H 1.279 0.959 2.039
C 1.860 -0.409 0.018
H 0.277 -1.795 -0.114
O -0.024 -1.791 -2.432
C -0.764 1.128 4.566
O 2.341 0.453 -0.671
H -0.107 0.512 -3.992
N -0.353 -0.069 -1.001
C -0.224 -0.374 1.394
C 0.332 0.480 2.264
C 0.373 -0.721 0.060
C -0.390 -0.647 -2.244
H -0.439 0.931 -0.948
H -1.204 1.394 5.495
C -0.270 0.821 3.509
H -1.423 1.121 -2.972
H -1.179 -0.829 1.627
H 2.485 -1.028 0.684

Vibrational wavenumbers, cm⁻¹: 15, 36, 55, 75, 91, 109, 149, 209, 256, 281, 318, 398, 454, 473, 514, 576, 611, 636, 660, 662, 737, 839, 856, 964, 984, 996, 1011, 1060, 1063, 1088, 1180, 1262, 1290, 1312, 1342, 1367, 1405, 1408, 1480, 1495, 1534, 1676, 1757, 1788, 2164, 2951, 3059, 3060, 3142, 3158, 3158, 3184, 3461, 3632
Zero-point energy: 4.181 eV
Entropy at 298.15 K (vibrations below 60 cm^-1 counted as 60): 468.4 J/(mol K)
Rotational constants (GHz): 2.207, 0.517, 0.469

### NC(=O)Nc1c(O)cc(C=O)nc1F, C7H6FN3O3

20
NC(=O)Nc1c(O)cc(C=O)nc1F
C 0.364 0.507 -0.873
C 2.090 -0.638 1.501
C -0.633 0.705 -1.834
C -0.029 -0.020 0.367
H -0.373 1.107 -2.802
H -4.027 0.308 -2.163
H 2.228 0.337 -0.613
C -1.394 -0.283 0.522
C -3.029 0.595 -2.528
O 1.612 0.860 -1.177
O -2.847 1.031 -3.639
F -1.766 -0.747 1.728
C -1.942 0.396 -1.535
H 3.561 -1.117 2.772
N -2.337 -0.101 -0.347
N 2.567 -0.987 2.730
H 2.122 -0.643 3.560
H 0.264 -0.374 2.341
N 0.789 -0.211 1.497
O 2.781 -0.725 0.493

Vibrational wavenumbers, cm⁻¹: 51, 67, 103, 131, 167, 198, 236, 271, 285, 325, 341, 372, 390, 455, 466, 544, 550, 579, 595, 615, 641, 690, 735, 760, 767, 841, 856, 908, 1010, 1020, 1021, 1075, 1122, 1188, 1221, 1326, 1365, 1378, 1425, 1439, 1482, 1523, 1591, 1633, 1639, 1659, 1758, 1766, 2980, 3226, 3326, 3606, 3618, 3731
Zero-point energy: 3.786 eV
Entropy at 298.15 K (vibrations below 60 cm^-1 counted as 60): 457.0 J/(mol K)
Rotational constants (GHz): 1.463, 0.420, 0.331

### CCO[C@H]1O[C@H](OC)O[C@H]1C(F)(F)F, C7H11F3O4

25
CCO[C@H]1O[C@H](OC)O[C@H]1C(F)(F)F
C -1.765 2.303 2.179
H -1.329 1.779 3.027
F -1.632 -1.928 1.156
H 1.782 -0.526 1.206
C -0.303 0.325 -0.494
C -0.388 -1.181 -0.738
O 2.915 -0.853 -0.371
H -0.681 0.924 -1.326
F -2.718 -1.298 -0.605
C -1.602 -1.893 -0.165
O 0.779 -1.697 -0.152
H 3.997 -1.309 -2.005
O -0.934 0.657 0.689
H 2.310 -1.855 -2.086
F -1.629 -3.158 -0.602
C -0.947 2.062 0.936
O 1.089 0.519 -0.448
H 0.077 2.419 1.057
H -1.386 2.570 0.071
H 2.703 -0.127 -2.307
C 1.672 -0.630 0.129
H -1.793 3.368 2.406
C 2.969 -1.043 -1.783
H -0.402 -1.376 -1.814
H -2.783 1.948 2.040

Vibrational wavenumbers, cm⁻¹: 32, 44, 71, 79, 87, 107, 129, 142, 209, 230, 258, 292, 306, 323, 392, 408, 485, 529, 561, 620, 686, 719, 779, 815, 824, 874, 935, 955, 994, 999, 1041, 1078, 1092, 1139, 1153, 1183, 1189, 1191, 1202, 1211, 1216, 1250, 1310, 1328, 1341, 1359, 1375, 1384, 1414, 1426, 1443, 1453, 1478, 1493, 1504, 1510, 1523, 1535, 3009, 3044, 3050, 3054, 3067, 3071, 3115, 3126, 3135, 3141, 3167
Zero-point energy: 5.250 eV
Entropy at 298.15 K (vibrations below 60 cm^-1 counted as 60): 502.9 J/(mol K)
Rotational constants (GHz): 0.765, 0.612, 0.389

### CCO[C@H]1O[C@@H](OC)O[C@@H]1C(F)(F)F, C7H11F3O4

25
CCO[C@H]1O[C@@H](OC)O[C@@H]1C(F)(F)F
H 0.646 1.421 1.963
O 0.755 -1.187 0.129
C 0.593 0.794 -1.954
H 1.345 2.408 -3.140
C -1.417 -0.712 0.717
H 0.209 0.212 -2.797
H -0.308 2.647 -2.559
O -0.298 0.649 -0.849
O 1.634 -0.401 2.130
H 2.375 1.452 2.376
H -2.057 0.167 0.717
F -3.117 -1.995 1.724
C 0.683 -1.176 1.539
H 1.573 0.395 -1.684
C -2.304 -1.944 0.674
H 1.864 1.095 0.710
F -1.585 -3.070 0.659
H 0.844 -2.185 1.909
C -0.424 -0.671 -0.438
O -0.618 -0.723 1.868
C 0.675 2.260 -2.296
F -3.058 -1.927 -0.432
C 1.618 0.976 1.763
H -0.685 -1.312 -1.283
H 1.054 2.827 -1.448

Vibrational wavenumbers, cm⁻¹: 42, 53, 68, 82, 91, 126, 148, 154, 202, 221, 257, 286, 309, 356, 385, 390, 484, 537, 551, 631, 650, 719, 784, 823, 835, 869, 927, 947, 986, 1015, 1047, 1066, 1090, 1143, 1149, 1176, 1181, 1189, 1192, 1210, 1231, 1248, 1302, 1310, 1322, 1355, 1374, 1389, 1412, 1430, 1438, 1464, 1480, 1494, 1502, 1510, 1514, 1537, 3013, 3052, 3055, 3062, 3068, 3122, 3123, 3133, 3134, 3138, 3168
Zero-point energy: 5.254 eV
Entropy at 298.15 K (vibrations below 60 cm^-1 counted as 60): 499.8 J/(mol K)
Rotational constants (GHz): 0.947, 0.518, 0.388